Calculated bond dissociation enthalpies (isolated molecules, 298.15 K, from a machine-learned potential, ±0.5 kcal/mol)

CCC(=O)C=CCN(C)C

| bond | radicals formed | bond dissociation enthalpy (kcal/mol) |
| --- | --- | --- |
| C-C | methyl radical, [CH3] + [CH2]C(=O)C=CCN(C)C | 84.5 |
| C-C | ethyl radical, [CH2]C + CN(C)CC=C[C]=O | 83.4 |
| C-C | CC[C]=O + [CH]=CCN(C)C | 96.6 |
| C-C | [CH]=CC(=O)CC + [CH2]N(C)C | 93.0 |
| C-N | [CH2]C=CC(=O)CC + C[N]C | 62.3 |
| C-N | CCC(=O)C=CC[N]C + methyl radical, [CH3] | 78.8 |
| C-H | [CH2]CC(=O)C=CCN(C)C + hydrogen atom, [H] | 101.7 |
| C-H | C[CH]C(=O)C=CCN(C)C + hydrogen atom, [H] | 91.0 |
| C-H | CCC(=O)[C]=CCN(C)C + hydrogen atom, [H] | 109.4 |
| C-H | CCC(=O)C=[C]CN(C)C + hydrogen atom, [H] | 108.5 |
| C-H | CCC(=O)C=C[CH]N(C)C + hydrogen atom, [H] | 72.7 |
| C-H | [CH2]N(C)CC=CC(=O)CC + hydrogen atom, [H] | 93.1 |

C=Cc1ccccc1C(C)C

| bond | radicals formed | bond dissociation enthalpy (kcal/mol) |
| --- | --- | --- |
| C-C | vinyl radical, [CH]=C + CC(C)c1[c]cccc1 | 113.2 |
| C-C | C=Cc1[c]cccc1 + isopropyl radical, C[CH]C | 98.2 |
| C-C | C=Cc1ccccc1[CH]C + methyl radical, [CH3] | 75.8 |
| C-H | [CH]=Cc1ccccc1C(C)C + hydrogen atom, [H] | 111.9 |
| C-H | C=[C]c1ccccc1C(C)C + hydrogen atom, [H] | 101.0 |
| C-H | C=Cc1[c]cccc1C(C)C + hydrogen atom, [H] | 112.0 |
| C-H | C=Cc1c[c]ccc1C(C)C + hydrogen atom, [H] | 112.8 |
| C-H | C=Cc1cc[c]cc1C(C)C + hydrogen atom, [H] | 112.6 |
| C-H | C=Cc1ccc[c]c1C(C)C + hydrogen atom, [H] | 111.3 |
| C-H | C=Cc1ccccc1[C](C)C + hydrogen atom, [H] | 89.1 |
| C-H | [CH2]C(C)c1ccccc1C=C + hydrogen atom, [H] | 101.4 |